Conformers, computed (isolated molecules, atoms numbered as in the SMILES, hydrogens last, from a machine-learned potential, ±0.004 eV)

CO/N=C(/OCCN)[C@H]1[C@H]2[C@@H](C[C@@H]1[N+](=O)[O-])C[C@H]2P(C)C:

| conformer | shape | ΔE (eV) |
| --- | --- | --- |
| 1 | C1-O2-N3-C4 161°; N3-C4-O5-C6 1°; C4-O5-C6-C7 -177°; O5-C6-C7-N8 63°; C6-C7-N8-H29 62° | 0.000 |
| 2 | C1-O2-N3-C4 -179°; N3-C4-O5-C6 -5°; C4-O5-C6-C7 -80°; O5-C6-C7-N8 -61°; C6-C7-N8-H29 67° | 0.048 |
| 3 | C1-O2-N3-C4 163°; N3-C4-O5-C6 1°; C4-O5-C6-C7 -180°; O5-C6-C7-N8 67°; C6-C7-N8-H29 -178° | 0.053 |
| 4 | C1-O2-N3-C4 -178°; N3-C4-O5-C6 4°; C4-O5-C6-C7 177°; O5-C6-C7-N8 178°; C6-C7-N8-H29 -74° | 0.083 |
| 5 | C1-O2-N3-C4 177°; N3-C4-O5-C6 1°; C4-O5-C6-C7 179°; O5-C6-C7-N8 -180°; C6-C7-N8-H29 -58° | 0.091 |

NCCCC[N+](=O)[O-]:

| conformer | shape | ΔE (eV) |
| --- | --- | --- |
| 1 | H9-N1-C2-C3 -67°; N1-C2-C3-C4 -53°; C2-C3-C4-C5 -55°; C3-C4-C5-N6 -58°; C4-C5-N6-O7 -67° | 0.000 |
| 2 | H9-N1-C2-C3 58°; N1-C2-C3-C4 61°; C2-C3-C4-C5 -75°; C3-C4-C5-N6 -58°; C4-C5-N6-O7 102° | 0.010 |
| 3 | H9-N1-C2-C3 171°; N1-C2-C3-C4 -64°; C2-C3-C4-C5 175°; C3-C4-C5-N6 59°; C4-C5-N6-O7 -116° | 0.017 |
| 4 | H9-N1-C2-C3 66°; N1-C2-C3-C4 62°; C2-C3-C4-C5 180°; C3-C4-C5-N6 61°; C4-C5-N6-O7 63° | 0.035 |
| 5 | H9-N1-C2-C3 80°; N1-C2-C3-C4 -61°; C2-C3-C4-C5 -70°; C3-C4-C5-N6 74°; C4-C5-N6-O7 -138°; hydrogen bond N1-H···O8 2.30 Å | 0.038 |

NN[C@](O)(O[C@H]1C[C@H](S(N)(=O)=O)S1)c1cnc(Cl)[nH]1:

| conformer | shape | ΔE (eV) |
| --- | --- | --- |
| 1 | H20-N1-N2-C3 -87°; N1-N2-C3-O4 -52°; N2-C3-O4-H23 33°; N2-C3-O5-C6 59°; C3-O5-C6-C7 171° | 0.000 |
| 2 | H20-N1-N2-C3 -86°; N1-N2-C3-O4 179°; N2-C3-O4-H23 -51°; N2-C3-O5-C6 180°; C3-O5-C6-C7 177° | 0.014 |
| 3 | H20-N1-N2-C3 -81°; N1-N2-C3-O4 -163°; N2-C3-O4-H23 165°; N2-C3-O5-C6 56°; C3-O5-C6-C7 175° | 0.018 |
| 4 | H20-N1-N2-C3 -169°; N1-N2-C3-O4 -61°; N2-C3-O4-H23 170°; N2-C3-O5-C6 -65°; C3-O5-C6-C7 144° | 0.030 |
| 5 | H20-N1-N2-C3 154°; N1-N2-C3-O4 -53°; N2-C3-O4-H23 35°; N2-C3-O5-C6 67°; C3-O5-C6-C7 110° | 0.071 |

NN[C@](O)(O[C@H]1C[C@@H](S(N)(=O)=O)S1)c1cnc(Cl)[nH]1:

| conformer | shape | ΔE (eV) |
| --- | --- | --- |
| 1 | H20-N1-N2-C3 -172°; N1-N2-C3-O4 50°; N2-C3-O4-H23 -37°; N2-C3-O5-C6 164°; C3-O5-C6-C7 177° | 0.000 |
| 2 | H20-N1-N2-C3 -80°; N1-N2-C3-O4 173°; N2-C3-O4-H23 55°; N2-C3-O5-C6 90°; C3-O5-C6-C7 -167°; hydrogen bond N1-H···O12 2.11 Å | 0.004 |
| 3 | H20-N1-N2-C3 -99°; N1-N2-C3-O4 171°; N2-C3-O4-H23 58°; N2-C3-O5-C6 67°; C3-O5-C6-C7 180° | 0.042 |
| 4 | H20-N1-N2-C3 -69°; N1-N2-C3-O4 173°; N2-C3-O4-H23 69°; N2-C3-O5-C6 -174°; C3-O5-C6-C7 90° | 0.048 |
| 5 | H20-N1-N2-C3 31°; N1-N2-C3-O4 -47°; N2-C3-O4-H23 -77°; N2-C3-O5-C6 -170°; C3-O5-C6-C7 180° | 0.070 |